# Bond dissociation enthalpy by substituent (computed, gas phase, 298.15 K, ±0.02 eV)

{"substituent": "H", "molecule": "O=CCc1ccccc1", "product": "O=CCc1[c]cccc1 + [H]", "bond_dissociation_enthalpy_ev": 4.886}
{"substituent": "isopropenyl", "molecule": "C=C(C)C(C=O)c1ccccc1", "product": "C=C(C)C(C=O)c1[c]cccc1 + [H]", "bond_dissociation_enthalpy_ev": 4.898}
{"substituent": "4-methylphenyl", "molecule": "Cc1ccc(C(C=O)c2ccccc2)cc1", "product": "Cc1ccc(C(C=O)c2[c]cccc2)cc1 + [H]", "bond_dissociation_enthalpy_ev": 4.888}
{"substituent": "tert-butyl", "molecule": "CC(C)(C)C(C=O)c1ccccc1", "product": "CC(C)(C)C(C=O)c1[c]cccc1 + [H]", "bond_dissociation_enthalpy_ev": 4.840}
{"substituent": "aminomethyl", "molecule": "NCC(C=O)c1ccccc1", "product": "NCC(C=O)c1[c]cccc1 + [H]", "bond_dissociation_enthalpy_ev": 4.893}
{"substituent": "trifluoromethyl", "molecule": "O=CC(c1ccccc1)C(F)(F)F", "product": "O=CC(c1[c]cccc1)C(F)(F)F + [H]", "bond_dissociation_enthalpy_ev": 4.908}

{"substituent": "chloromethyl", "molecule": "O=CC(O)CC(=O)CCCl", "product": "O=C[CH]O + [CH2]C(=O)CCCl", "bond_dissociation_enthalpy_ev": 2.835}
{"substituent": "phenoxy", "molecule": "O=CC(O)CC(=O)COc1ccccc1", "product": "O=C[CH]O + [CH2]C(=O)COc1ccccc1", "bond_dissociation_enthalpy_ev": 2.794}
{"substituent": "dimethylphosphino", "molecule": "CP(C)CC(=O)CC(O)C=O", "product": "[CH2]C(=O)CP(C)C + O=C[CH]O", "bond_dissociation_enthalpy_ev": 2.859}
{"substituent": "acetamido", "molecule": "CC(=O)NCC(=O)CC(O)C=O", "product": "[CH2]C(=O)CNC(C)=O + O=C[CH]O", "bond_dissociation_enthalpy_ev": 2.780}
{"substituent": "trimethylsilyl", "molecule": "C[Si](C)(C)CC(=O)CC(O)C=O", "product": "[CH2]C(=O)C[Si](C)(C)C + O=C[CH]O", "bond_dissociation_enthalpy_ev": 2.954}
{"substituent": "4-aminophenyl", "molecule": "Nc1ccc(CC(=O)CC(O)C=O)cc1", "product": "[CH2]C(=O)Cc1ccc(N)cc1 + O=C[CH]O", "bond_dissociation_enthalpy_ev": 2.870}
{"substituent": "H", "molecule": "CC(=O)CC(O)C=O", "product": "[CH2]C(C)=O + O=C[CH]O", "bond_dissociation_enthalpy_ev": 2.857}